# Molecules in contact (calculated, isolated molecules, best geometry found, against the relaxed molecules far apart, from a machine-learned potential, ±0.1 kcal/mol)

| pair | energy gained on contact (kcal/mol) | closest contact |
| --- | --- | --- |
| C=COCSC with hydrogen sulfide, S | 3.2 | O···H 2.24 Å |
| fluorobenzene, Fc1ccccc1 with acrolein, C=CC=O | 3.6 | H···H 3.07 Å |
| CSCC(=O)F with hydrogen sulfide, S | 3.6 | O···H 2.29 Å |
| FC(F)CC=S with methyl formate, COC=O | 4.7 | H···O 2.51 Å |
| O=C1C[C@@H](S)N1 with benzene, c1ccccc1 | 4.7 | H···C 2.54 Å |
| N=C(O)CBr with chlorobenzene, Clc1ccccc1 | 4.9 | H···Cl 2.40 Å |
| O=CC[C@@H]1CO1 with trimethylamine, CN(C)C | 5.1 | H···N 2.43 Å |
| CBOC(C)=O with methyl formate, COC=O | 6.1 | H···H 2.38 Å |
| CP(C)CCBr with c1cnc[nH]1 | 6.4 | H···H 2.62 Å |
| acetonitrile, CC#N with nitromethane, C[N+](=O)[O-] | 6.7 | N···H 2.47 Å |
| P/C=C/S with trimethylamine, CN(C)C | 7.3 | H···N 1.99 Å |
| N/C=C/CS with c1cnc[nH]1 | 8.8 | S···H 2.61 Å |